A relaxed molecule, calculated positions (Å). Atoms in no particular order

atom x y z
H1 1.455 -0.062 -1.044
C2 -0.218 -1.442 0.145
H3 -0.595 0.405 -1.976
C4 1.396 0.293 -0.018
C5 -0.641 1.718 -0.569
H6 -1.017 2.738 -0.506
H7 -1.337 1.082 -0.011
C8 0.744 1.657 0.057
H9 1.396 2.357 -0.468
O10 0.683 -0.679 0.775
H11 0.687 1.974 1.100
O12 -0.489 -1.346 -1.029
H13 -1.377 -1.883 1.869
H14 2.393 0.318 0.413
H15 -1.533 -3.060 0.543
H16 -0.072 -3.020 1.566
C17 -0.846 -2.424 1.088
O18 -0.631 1.368 -1.936

Bonds of each atom but hydrogen, with their lengths:
C2: O10 1.338, O12 1.209, C17 1.499
C4: H1 1.087, C8 1.514, O10 1.443, H14 1.086
C5: H6 1.089, H7 1.096, C8 1.521, O18 1.411
C8: C4 1.514, C5 1.521, H9 1.091, H11 1.092
O10: C2 1.338, C4 1.443
O12: C2 1.209
C17: C2 1.499, H13 1.088, H15 1.083, H16 1.088
O18: H3 0.965, C5 1.411

Double bond: C2=O12

SMILES: CC(=O)OCCCO

Atoms in the order of the SMILES: C17, C2, O12, O10, C4, C8, C5, O18